## Bonds broken and formed (calculated, gas phase, 298.15 K, bond dissociation enthalpies in kcal/mol, from a machine-learned potential, ±0.6 kcal/mol)

CC(C)(C)C1NC1c1ccc(F)cc1 + [H][H] -> Fc1ccc(C2CN2)cc1 + CC(C)C
Broken: C-C in CC(C)(C)C1NC1c1ccc(F)cc1 92.9, H-H in [H][H] 104.1
Formed: C-H in Fc1ccc(C2CN2)cc1 105.3, C-H in CC(C)C 96.8
ΔH = 197.0 - 202.1 = -5.1 kcal/mol